Calculated conformers (gas phase, atoms numbered as in the SMILES, hydrogens last, ±0.1 kcal/mol)

CS[C@@H]1C[C@H](N)OCC[C@@H]1S(C)(=O)=O

conformer,shape,energy above the lowest (kcal/mol)
1,C1-S2-C3-C4 -85°; C4-C5-N6-H22 179°; C9-C10-S11-C12 -51°,0.00
2,C1-S2-C3-C4 -136°; C4-C5-N6-H22 -61°; C9-C10-S11-C12 72°,1.30
3,C1-S2-C3-C4 44°; C4-C5-N6-H22 180°; C9-C10-S11-C12 -52°,1.44
4,C1-S2-C3-C4 71°; C4-C5-N6-H22 -55°; C9-C10-S11-C12 -176°,2.73

CS[C@@H]1C[C@H](N)OCC[C@H]1S(C)(=O)=O

conformer,shape,energy above the lowest (kcal/mol)
1,C1-S2-C3-C4 -69°; C4-C5-N6-H22 -176°; C9-C10-S11-C12 -161°,0.00
2,C1-S2-C3-C4 -74°; C4-C5-N6-H22 -61°; C9-C10-S11-C12 -151°,0.09
3,C1-S2-C3-C4 -162°; C4-C5-N6-H22 -176°; C9-C10-S11-C12 -48°,1.29
4,C1-S2-C3-C4 63°; C4-C5-N6-H22 180°; C9-C10-S11-C12 83°,2.13
5,C1-S2-C3-C4 -169°; C4-C5-N6-H22 -56°; C9-C10-S11-C12 78°,2.53

C=C[C@@H](Cl)C[C@H](C=C)C(C)=O

conformer,shape,energy above the lowest (kcal/mol)
1,C1-C2-C3-Cl4 117°; C2-C3-C5-C6 178°; C3-C5-C6-C7 -62°; C5-C6-C7-C8 120°; C5-C6-C9-C10 -155°,0.00
2,C1-C2-C3-Cl4 119°; C2-C3-C5-C6 56°; C3-C5-C6-C7 178°; C5-C6-C7-C8 123°; C5-C6-C9-C10 -155°,0.23
3,C1-C2-C3-Cl4 -4°; C2-C3-C5-C6 -58°; C3-C5-C6-C7 -156°; C5-C6-C7-C8 -103°; C5-C6-C9-C10 -151°,1.03
4,C1-C2-C3-Cl4 117°; C2-C3-C5-C6 -177°; C3-C5-C6-C7 -152°; C5-C6-C7-C8 125°; C5-C6-C9-C10 -143°,1.31
5,C1-C2-C3-Cl4 125°; C2-C3-C5-C6 69°; C3-C5-C6-C7 -171°; C5-C6-C7-C8 125°; C5-C6-C9-C10 84°,1.85

c1ccc2c(O[C@@H]3CCOC3)cccc2c1

conformer,shape,energy above the lowest (kcal/mol)
1,C4-C5-O6-C7 179°; C5-O6-C7-C8 -174°,0.00
2,C4-C5-O6-C7 -178°; C5-O6-C7-C8 -176°,0.02
3,C4-C5-O6-C7 178°; C5-O6-C7-C8 -77°,2.16
4,C4-C5-O6-C7 -179°; C5-O6-C7-C8 -171°,2.24

CC(C)(C)c1ccc2ccc(O)cc2n1

conformer,shape,energy above the lowest (kcal/mol)
1,C1-C2-C5-C6 121°; C10-C11-O12-H29 180°,0.00
2,C1-C2-C5-C6 -180°; C10-C11-O12-H29 180°,0.08
3,C1-C2-C5-C6 120°; C10-C11-O12-H29 0°,1.06
4,C1-C2-C5-C6 60°; C10-C11-O12-H29 0°,1.10

COCO[C@@H]1CO[C@@H](OCOC)C1

conformer,shape,energy above the lowest (kcal/mol)
1,C1-O2-C3-O4 63°; O2-C3-O4-C5 75°; C3-O4-C5-C6 -81°; O7-C8-O9-C10 -90°; C8-O9-C10-O11 62°,0.00
2,C1-O2-C3-O4 -70°; O2-C3-O4-C5 -70°; C3-O4-C5-C6 -159°; O7-C8-O9-C10 -63°; C8-O9-C10-O11 -160°,1.09
3,C1-O2-C3-O4 65°; O2-C3-O4-C5 67°; C3-O4-C5-C6 -169°; O7-C8-O9-C10 -67°; C8-O9-C10-O11 -72°,1.18
4,C1-O2-C3-O4 -179°; O2-C3-O4-C5 67°; C3-O4-C5-C6 -174°; O7-C8-O9-C10 -69°; C8-O9-C10-O11 -72°,1.47
5,C1-O2-C3-O4 65°; O2-C3-O4-C5 62°; C3-O4-C5-C6 -176°; O7-C8-O9-C10 77°; C8-O9-C10-O11 -65°,2.08